**Bond lengths and angles of OB(O)[C@@H]1CCN[C@@H]2[C@@H]3NCCC[C@@H]3[C@H]21, computed (isolated molecules, atoms numbered as in the SMILES, hydrogens last)**

bond: length (Å)
O1-B2: 1.370
B2-O3: 1.362
B2-C4: 1.575
C4-C5: 1.557
C5-C6: 1.536
C6-N7: 1.472
N7-C8: 1.444
C8-C9: 1.539
C9-N10: 1.445
N10-C11: 1.470
C11-C12: 1.540
C12-C13: 1.526
C13-C14: 1.524
C14-C15: 1.547
C15-C4: 1.515
C15-C8: 1.514
C14-C9: 1.581

angle: value (degrees)
O1-B2-O3: 117.2
O1-B2-C4: 123.7
O3-B2-C4: 119.0
B2-C4-C5: 110.5
B2-C4-C15: 115.5
C5-C4-C15: 102.8
C4-C5-C6: 114.1
C5-C6-N7: 112.6
C6-N7-C8: 105.3
N7-C8-C9: 128.3
N7-C8-C15: 111.1
C9-C8-C15: 89.1
C8-C9-N10: 115.6
C8-C9-C14: 86.4